Computed forces (±0.009 eV/Å), one bond to hydrogen stretched or pressed. Atoms in the order of the SMILES, hydrogens last

molecule,bond,relaxed length (Å),length (Å),"force on H, away from its neighbour (eV/Å)",energy above the relaxed shape (eV)
C=C[C@@H](COC)S/C=C\C(C)=O,C11–H25,1.091,1.200,-2.639,0.160
[SiH3]CC(=S)OCc1ccc(Cl)cc1,C9–H22,1.079,0.993,3.951,0.157
O=C(/C=C/c1ccc(Cl)cc1)CCCl,C4–H16,1.084,0.997,3.834,0.153
CP(C)c1ccc([Si](C)(C)C)[nH]1,C3–H18,1.091,1.200,-2.638,0.159